Conformers of CCc1ccc2ccc(C(C)(C)C)nc2c1 (computed, gas phase, atoms numbered as in the SMILES, hydrogens last, ±0.4 kJ/mol):

{"conformer": "1", "shape": "C1-C2-C3-C4 -75°; C8-C9-C10-C11 -1°", "energy_above_the_lowest_kj_per_mol": 0.00}
{"conformer": "2", "shape": "C1-C2-C3-C4 -74°; C8-C9-C10-C11 -179°", "energy_above_the_lowest_kj_per_mol": 0.15}
{"conformer": "3", "shape": "C1-C2-C3-C4 178°; C8-C9-C10-C11 0°", "energy_above_the_lowest_kj_per_mol": 1.57}